Reaction enthalpies from bond strengths, computed (gas phase, 298.15 K, bond dissociation enthalpies in kcal/mol, ±0.5 kcal/mol)

CS(=O)CCF + water (O) → CS(=O)CCO + hydrogen fluoride (F): ΔH -2.3 kcal/mol
  broken: C-F in CS(=O)CCF 110.5, O-H in water (O) 118.6
  formed: C-O in CS(=O)CCO 95.1, F-H in hydrogen fluoride (F) 136.3

CS(=O)CCc1ccc(N)cc1 + hydrogen ([H][H]) → dimethyl sulfoxide (CS(C)=O) + Cc1ccc(N)cc1: ΔH -8.2 kcal/mol
  broken: C-C in CS(=O)CCc1ccc(N)cc1 77.5, H-H in hydrogen ([H][H]) 104.1
  formed: C-H in dimethyl sulfoxide (CS(C)=O) 101.5, C-H in Cc1ccc(N)cc1 88.3

CS(=O)CCc1cccs1 + hydrogen fluoride (F) → CS(=O)CC(F)c1cccs1 + hydrogen ([H][H]): ΔH 20.2 kcal/mol
  broken: C-H in CS(=O)CCc1cccs1 84.6, F-H in hydrogen fluoride (F) 136.3
  formed: C-F in CS(=O)CC(F)c1cccs1 96.6, H-H in hydrogen ([H][H]) 104.1

CSCCC(=O)O + water (O) → CSCCO + formic acid (O=CO): ΔH 16.8 kcal/mol
  broken: C-C in CSCCC(=O)O 91.6, O-H in water (O) 118.6
  formed: C-O in CSCCO 95.0, C-H in formic acid (O=CO) 98.4